**Heats of reaction (calculated, gas phase, 298.15 K, from a machine-learned potential, ±3 kJ/mol)**

reaction                                                                                                     type                                              reaction enthalpy (kJ/mol)
CN(C)c1cscc1[N+](=O)[O-] + nitric acid, O[N+](=O)[O-] = CN(C)c1c([N+](=O)[O-])csc1[N+](=O)[O-] + water, O    nitration of the aromatic ring with nitric acid   -92.4
CCOC(=O)c1cccc(O)c1 + chlorine, ClCl = CC(Cl)OC(=O)c1cccc(O)c1 + hydrogen chloride, Cl                       chlorination of a saturated carbon                -127.9
O=CC(=S)Cc1ccco1 + water, O = OC(O)C(=S)Cc1ccco1                                                             hydration of the carbonyl group                   -33.0
COc1coc(S)n1 + chlorine, ClCl = Sc1nc(OCCl)co1 + hydrogen chloride, Cl                                       chlorination of a saturated carbon                -126.3
COC(=O)c1ccc2cc(OC(C)=O)oc2c1 + water, O = CC(=O)Oc1cc2ccc(C(=O)O)cc2o1 + methanol, CO                       hydrolysis of the C(=O)-O bond                    20.3
CS(=O)Cc1ccc(C(F)(F)F)cc1 + nitric acid, O[N+](=O)[O-] = CS(=O)Cc1ccc(C(F)(F)F)c([N+](=O)[O-])c1 + water, O  nitration of the aromatic ring with nitric acid   -92.6
COC(=N)C[N+](=O)[O-] + hydrogen, [H][H] = COC(N)C[N+](=O)[O-]                                                hydrogenation of the C=N bond                     -69.9
CC(C)CNC(=O)C[N+](=O)[O-] + chlorine, ClCl = CC(CCl)CNC(=O)C[N+](=O)[O-] + hydrogen chloride, Cl             chlorination of a saturated carbon                -121.9
CS(=O)C1CCC=C1S + hydrogen chloride, Cl = CS(=O)C1CCCC1(S)Cl                                                 addition of hydrogen chloride to the C=C bond     -38.3
CC#CC=C=CCC(F)(F)F + chlorine, ClCl = FC(F)(F)CC=C=CC#CCCl + hydrogen chloride, Cl                           chlorination of a saturated carbon                -98.8
Cc1ccc(-c2ccc(C3CC3)o2)cc1 + hydrogen, [H][H] = CCCc1ccc(-c2ccc(C)cc2)o1                                     opening of the three-membered ring with hydrogen  -150.6
COCCCCCSC + chlorine, ClCl = COCCCCC(Cl)SC + hydrogen chloride, Cl                                           chlorination of a saturated carbon                -128.8